**Enthalpies of isomers, computed (gas phase, 298.15 K, machine-learned potential, ±0.9 kJ/mol)**

C4H5NO5:

isomer: enthalpy above the lowest of these (kJ/mol)
O=C(/C=C\O)OC[N+](=O)[O-]: 0
O=C(/C=C/O)OC[N+](=O)[O-]: 25

C8H15NO2:

CC(C)(C)/C(O)=C/C(=O)CN: 0
CC(C)(C)/C(O)=C\C(=O)CN: 61

C10H14N4O5:

COC(=O)[C@@H]1CN(CNC#N)[C@@](C(C)=O)([N+](=O)[O-])C1: 4
COC(=O)[C@@H]1CN(CNC#N)[C@](C(C)=O)([N+](=O)[O-])C1: 0